# Reaction thermochemistry, calculated (gas phase, 298.15 K, from a machine-learned potential, ±3 kJ/mol)

{"reaction": "NC(=O)c1cc(Cl)ccc1C1CC1 + ClCl -> NC(=O)c1cc(Cl)ccc1C1CC1Cl + Cl", "heat_of_reaction_kj_per_mol": -118.2, "gibbs_energy_of_reaction_kj_per_mol": -114.1, "log10_k": 20.0}
{"reaction": "NC(=O)c1cc(Cl)ccc1C1CC1 + O -> N + O=C(O)c1cc(Cl)ccc1C1CC1", "heat_of_reaction_kj_per_mol": 4.3, "gibbs_energy_of_reaction_kj_per_mol": 6.3, "log10_k": -1.1}
{"reaction": "NC(=O)c1cc(Cl)ccc1C1CC1 + ClCl -> NC(=O)c1cc(Cl)cc(Cl)c1C1CC1 + Cl", "heat_of_reaction_kj_per_mol": -114.2, "gibbs_energy_of_reaction_kj_per_mol": -111.0, "log10_k": 19.4}
{"reaction": "NC(=O)c1cc(Cl)ccc1C1CC1 + O[N+](=O)[O-] -> NC(=O)c1cc(Cl)cc([N+](=O)[O-])c1C1CC1 + O", "heat_of_reaction_kj_per_mol": -106.0, "gibbs_energy_of_reaction_kj_per_mol": -99.2, "log10_k": 17.4}
{"reaction": "NC(=O)c1cc(Cl)ccc1C1CC1 + ClCl -> NC(=O)c1cc(Cl)c(Cl)cc1C1CC1 + Cl", "heat_of_reaction_kj_per_mol": -114.4, "gibbs_energy_of_reaction_kj_per_mol": -111.7, "log10_k": 19.6}
{"reaction": "NC(=O)c1cc(Cl)ccc1C1CC1 + [H][H] -> CCCc1ccc(Cl)cc1C(N)=O", "heat_of_reaction_kj_per_mol": -154.3, "gibbs_energy_of_reaction_kj_per_mol": -121.2, "log10_k": 21.2}
{"reaction": "NC(=O)c1cc(Cl)ccc1C1CC1 + [H][H] -> CC(C)c1ccc(Cl)cc1C(N)=O", "heat_of_reaction_kj_per_mol": -154.2, "gibbs_energy_of_reaction_kj_per_mol": -120.6, "log10_k": 21.1}
{"reaction": "NC(=O)c1cc(Cl)ccc1C1CC1 + C -> Cc1cc(Cl)ccc1C1CC1 + NC=O", "heat_of_reaction_kj_per_mol": 25.2, "gibbs_energy_of_reaction_kj_per_mol": 14.5, "log10_k": -2.5}